Electron affinities of radicals (computed, gas phase, 298.15 K, ±1.9 kJ/mol):

| radical | anion | electron affinity (kJ/mol) |
| --- | --- | --- |
| [NH]COCC1CC1 | [NH-]COCC1CC1 | 131.6 |
| O=C1OC(F)C[C]1O | O=C1OC(F)C[C-]1O | 152.5 |
| CS(=O)(=O)CC([NH])CCc1ccccc1 | CS(=O)(=O)CC([NH-])CCc1ccccc1 | 176.5 |
| CS(=O)(=O)[CH]C(N)CCc1ccccc1 | CS(=O)(=O)[CH-]C(N)CCc1ccccc1 | 214.9 |
| CC=CC(=O)O[O] | CC=CC(=O)O[O-] | 228.0 |
| [CH2]S(=O)(=O)CC(N)CCc1ccccc1 | [CH2-]S(=O)(=O)CC(N)CCc1ccccc1 | 238.8 |
| [O]C1CC(F)OC1=O | O=C1OC(F)CC1[O-] | 280.2 |